Bond lengths and angles of COB(O)[C@H]1CC[C@H](S(C)(=O)=O)[C@@](S)(Sc2nncn2B(O)O)C1 (calculated, isolated molecules, atoms numbered as in the SMILES, hydrogens last):

bond: length (Å)
- C1-O2: 1.424
- O2-B3: 1.352
- B3-O4: 1.368
- B3-C5: 1.585
- C5-C6: 1.526
- C6-C7: 1.524
- C7-C8: 1.535
- C8-S9: 1.815
- S9-C10: 1.767
- S9=O11: 1.436
- S9=O12: 1.434
- C8-C13: 1.543
- C13-S14: 1.819
- C13-S15: 1.857
- S15-C16: 1.740
- C16:N17: 1.310
- N17:N18: 1.382
- N18:C19: 1.305
- C19:N20: 1.369
- N20-B21: 1.478
- B21-O22: 1.338
- B21-O23: 1.360
- C13-C24: 1.542
- C24-C5: 1.529
- N20:C16: 1.378

angle: value (degrees)
- C1-O2-B3: 120.1
- O2-B3-O4: 118.7
- O2-B3-C5: 117.2
- O4-B3-C5: 124.0
- B3-C5-C6: 115.0
- B3-C5-C24: 109.9
- C6-C5-C24: 109.0
- C5-C6-C7: 111.0
- C6-C7-C8: 111.5
- C7-C8-S9: 108.6
- C7-C8-C13: 112.7
- S9-C8-C13: 119.5
- C8-S9-C10: 107.6
- C8-S9-O11: 110.5